Geometry and vibrations, computed (gas phase, Å, at the energy minimum)

**CSc1cccc(CC(F)(F)F)c1, C9H9F3S**

22
C9H9F3S
C -0.16 -4.02 -0.35
H 0.70 3.24 -0.46
H 1.85 -0.13 0.49
F 1.16 1.92 2.48
H -2.66 0.09 -1.50
C -1.67 0.04 -1.06
C -1.08 -1.20 -0.82
C -0.99 1.21 -0.75
H -1.62 -2.10 -1.08
S 1.04 -2.76 0.09
H 2.09 2.29 0.08
C 0.28 1.15 -0.19
F 1.40 3.98 1.88
C 0.87 -0.08 0.05
H -1.07 -3.91 0.24
C 1.01 2.42 0.18
F -0.55 3.06 1.83
H -0.39 -3.99 -1.41
H 0.30 -4.97 -0.11
H -1.46 2.17 -0.93
C 0.75 2.84 1.60
C 0.19 -1.27 -0.26

Harmonic vibrations (cm^-1): 23, 38, 57, 84, 172, 182, 226, 250, 260, 311, 356, 403, 431, 439, 514, 541, 544, 607, 673, 697, 722, 752, 792, 851, 896, 900, 914, 942, 976, 989, 989, 1015, 1106, 1117, 1135, 1179, 1195, 1244, 1289, 1297, 1328, 1345, 1362, 1394, 1459, 1478, 1481, 1495, 1520, 1623, 1648, 3046, 3078, 3134, 3137, 3149, 3170, 3184, 3199, 3216
Zero-point energy: 102.3 kcal/mol
Entropy at 298.15 K (vibrations below 60 cm^-1 counted as 60): 466.1 J/(mol K)
Rotational constants (GHz): 1.507, 0.344, 0.303

**CNC(=O)CO, C3H7NO2**

13
C3H7NO2
C -0.03 -2.09 -0.05
C 0.16 1.69 0.36
H 0.59 -0.62 1.37
H -1.02 -2.16 -0.51
H 0.03 -2.80 0.77
O -0.20 2.71 -0.53
C -0.11 0.33 -0.28
N 0.17 -0.75 0.47
O -0.57 0.27 -1.41
H -0.42 1.77 1.29
H -0.52 2.25 -1.31
H 0.71 -2.35 -0.80
H 1.22 1.76 0.62

Harmonic vibrations (cm^-1): 28, 61, 134, 214, 348, 376, 454, 466, 607, 705, 904, 1045, 1064, 1147, 1163, 1192, 1265, 1274, 1327, 1459, 1467, 1494, 1512, 1524, 1584, 1749, 3016, 3049, 3055, 3128, 3160, 3663, 3687
Zero-point energy: 67.6 kcal/mol
Entropy at 298.15 K (vibrations below 60 cm^-1 counted as 60): 354.9 J/(mol K)
Rotational constants (GHz): 9.916, 2.141, 1.800

**c1ncc(OC[C@@H]2CCC[C@@H]3CN[C@@H]32)o1, C11H16N2O2**

31
C11H16N2O2
H -1.41 -0.89 3.23
C 1.01 -3.78 -2.94
C 0.21 0.40 -0.32
H 0.85 -0.66 -3.23
C -0.45 -0.19 0.92
O 1.37 -3.46 -1.66
C 0.98 -1.66 -2.88
H -1.87 2.13 -0.69
C -0.99 0.07 2.91
C -1.13 2.50 0.03
H 2.12 0.26 -1.35
C 1.34 -2.11 -1.65
H 0.59 2.29 -1.27
C -1.62 0.57 1.60
O 1.68 -1.57 -0.49
H 0.96 2.26 0.45
H -0.38 0.08 -1.18
C 0.24 1.92 -0.30
H 0.84 -0.90 2.44
H -0.97 0.76 3.76
H -0.75 -1.22 0.72
C 1.63 -0.13 -0.46
N 0.77 -2.78 -3.70
H -1.11 3.58 -0.05
H 0.97 -4.83 -3.17
N 0.30 -0.08 2.20
H -2.61 0.20 1.35
C -1.53 2.08 1.44
H -0.77 2.47 2.13
H 2.20 0.15 0.42
H -2.48 2.54 1.73

Harmonic vibrations (cm^-1): 26, 43, 56, 103, 143, 176, 219, 272, 290, 319, 340, 366, 439, 451, 544, 576, 611, 655, 679, 686, 692, 775, 791, 809, 816, 852, 906, 912, 925, 943, 972, 976, 992, 1008, 1012, 1043, 1062, 1075, 1106, 1113, 1117, 1134, 1150, 1160, 1176, 1201, 1222, 1244, 1260, 1267, 1278, 1300, 1311, 1318, 1333, 1358, 1369, 1375, 1384, 1387, 1398, 1403, 1412, 1421, 1487, 1495, 1501, 1508, 1522, 1571, 1658, 3004, 3018, 3022, 3023, 3032, 3035, 3041, 3071, 3077, 3082, 3086, 3100, 3127, 3286, 3293, 3518
Zero-point energy: 167.7 kcal/mol
Entropy at 298.15 K (vibrations below 60 cm^-1 counted as 60): 469.7 J/(mol K)
Rotational constants (GHz): 1.316, 0.328, 0.298